Deprotonation enthalpies (computed, isolated molecules, 298.15 K, machine-learned potential, ±0.02 eV)

**CSc1cccc(S(=O)(=O)NCC(C)=O)c1**

| ion formed | atom | deprotonation enthalpy (eV) |
| --- | --- | --- |
| CSc1cccc(S(=O)(=O)[N-]CC(C)=O)c1 | N | 14.570 |
| CSc1cccc(S(=O)(=O)N[CH-]C(C)=O)c1 | C | 14.882 |
| [CH2-]C(=O)CNS(=O)(=O)c1cccc(SC)c1 | C | 15.055 |

**CCCC(C(=O)O)C(=O)NCNC(C)=O**

| ion formed | atom | deprotonation enthalpy (eV) |
| --- | --- | --- |
| CCCC(C(=O)[O-])C(=O)NCNC(C)=O | O | 14.197 |
| CCC[C-](C(=O)O)C(=O)NCNC(C)=O | C | 14.685 |
| CCCC(C(=O)O)C(=O)NC[N-]C(C)=O | N | 14.693 |
| [CH2-]C(=O)NCNC(=O)C(CCC)C(=O)O | C | 15.436 |

**NC(=O)C1CN1OC(F)(F)F**

| ion formed | atom | deprotonation enthalpy (eV) |
| --- | --- | --- |
| [NH-]C(=O)C1CN1OC(F)(F)F | N | 15.214 |

**NC(=O)c1nc(C(=O)O)cs1**

| ion formed | atom | deprotonation enthalpy (eV) |
| --- | --- | --- |
| NC(=O)c1nc(C(=O)[O-])cs1 | O | 14.465 |
| [NH-]C(=O)c1nc(C(=O)O)cs1 | N | 14.797 |